Enthalpies of isomers, computed (isolated molecules, 298.15 K, ±1.3 kJ/mol)

**C4H7ClO2**

isomer,ΔH relative to the lowest isomer listed (kJ/mol)
CO/C=C\[C@@H](O)Cl,6
CO/C=C/[C@@H](O)Cl,0

**C14H22N6O**

isomer,ΔH relative to the lowest isomer listed (kJ/mol)
C=CNCC(C)(C)[N@@]1[C@@H]2[C@H]1CCC[C@H]2/N=N\c1ncon1,50
C=CNCC(C)(C)[N@@]1[C@@H]2[C@@H](/N=N/c3ncon3)CCC[C@@H]21,0

**C16H31N3S**

isomer,ΔH relative to the lowest isomer listed (kJ/mol)
CC(C)(C)N1CCN[C@@H]1SC[C@@H]1CCC[C@H]2NCC[C@H]12,11
CC(C)(C)N1CCN[C@@H]1SC[C@@H]1CCC[C@@H]2NCC[C@H]12,4
CC(C)(C)N1CCN[C@@H]1SC[C@@H]1CCC[C@@H]2NCC[C@@H]12,0
CC(C)(C)N1CCN[C@@H]1SC[C@@H]1CCC[C@H]2NCC[C@@H]12,0